## Vibrations (calculated, gas phase, harmonic)

### C[Si](C)(C)[C@H]1S[C@@H]2NCCC[C@@H]2c2n[nH]nc21, C11H20N4SSi

Vibrational wavenumbers, cm⁻¹: 31, 42, 89, 92, 118, 144, 149, 156, 161, 173, 186, 200, 218, 233, 248, 263, 292, 320, 345, 365, 406, 430, 501, 511, 555, 589, 597, 648, 684, 701, 703, 710, 718, 745, 754, 774, 788, 811, 824, 836, 866, 869, 874, 885, 889, 941, 950, 997, 1004, 1070, 1082, 1111, 1119, 1146, 1174, 1185, 1201, 1221, 1244, 1250, 1264, 1274, 1286, 1288, 1296, 1314, 1342, 1349, 1368, 1369, 1390, 1394, 1455, 1459, 1463, 1464, 1466, 1469, 1479, 1484, 1486, 1499, 1501, 1526, 1547, 3008, 3023, 3026, 3027, 3028, 3029, 3032, 3037, 3046, 3081, 3093, 3099, 3106, 3108, 3112, 3118, 3119, 3131, 3501, 3683
Zero-point energy: 194.2 kcal/mol
Entropy at 298.15 K (vibrations below 60 cm^-1 counted as 60): 564.5 J/(mol K)
Rotational constants (GHz): 0.683, 0.303, 0.247

### C#C[C@H]1C[C@H](C=C)OC1=O, C8H8O2

Vibrational wavenumbers, cm⁻¹: 64, 86, 128, 130, 212, 289, 349, 394, 472, 501, 542, 592, 636, 659, 661, 704, 798, 818, 861, 961, 982, 1007, 1016, 1041, 1047, 1089, 1126, 1174, 1203, 1277, 1292, 1312, 1331, 1375, 1392, 1454, 1501, 1696, 1862, 2189, 3048, 3078, 3090, 3142, 3153, 3164, 3253, 3466
Zero-point energy: 88.1 kcal/mol
Entropy at 298.15 K (vibrations below 60 cm^-1 counted as 60): 397.8 J/(mol K)
Rotational constants (GHz): 2.525, 0.995, 0.841

### C#Cc1c[nH]c2cc(C=C)ccc12, C12H9N

Vibrational wavenumbers, cm⁻¹: 38, 90, 101, 172, 212, 229, 304, 357, 373, 399, 429, 476, 527, 549, 564, 574, 587, 630, 652, 667, 709, 772, 772, 810, 816, 831, 872, 917, 950, 970, 1015, 1041, 1073, 1112, 1166, 1180, 1265, 1271, 1327, 1333, 1356, 1372, 1425, 1463, 1495, 1535, 1576, 1613, 1673, 1680, 2168, 3146, 3160, 3176, 3189, 3205, 3247, 3269, 3463, 3690
Zero-point energy: 107.3 kcal/mol
Entropy at 298.15 K (vibrations below 60 cm^-1 counted as 60): 429.3 J/(mol K)
Rotational constants (GHz): 2.035, 0.485, 0.392